**Computed vibrations (gas phase, harmonic)**

O=S(=O)(N[C@@H]1CCCO1)c1ccc2nnncc2c1, C11H12N4O3S

Frequencies (harmonic, cm-1): 20, 27, 34, 43, 92, 146, 156, 163, 166, 250, 261, 295, 304, 329, 384, 407, 444, 474, 487, 501, 531, 543, 577, 587, 601, 652, 675, 683, 690, 801, 806, 847, 862, 865, 889, 905, 910, 923, 934, 958, 959, 968, 996, 1002, 1041, 1087, 1102, 1125, 1153, 1163, 1186, 1204, 1216, 1221, 1253, 1272, 1280, 1299, 1314, 1339, 1361, 1367, 1368, 1395, 1413, 1423, 1431, 1477, 1492, 1502, 1504, 1535, 1581, 1626, 1660, 3011, 3054, 3070, 3100, 3123, 3130, 3140, 3169, 3200, 3204, 3218, 3567
Zero-point energy: 148.0 kcal/mol
Entropy at 298.15 K (vibrations below 60 cm^-1 counted as 60): 533.7 J/(mol K)
Rotational constants (GHz): 0.552, 0.243, 0.200

O=S(=O)(N[C@@H]1CCCOC1)[C@@]12C[C@H]3CNCC[C@@H]3C[C@@H]1CCO2, C16H28N2O4S

Frequencies (harmonic, cm-1): 24, 33, 45, 66, 80, 109, 126, 131, 170, 190, 202, 210, 223, 245, 266, 268, 291, 310, 331, 337, 343, 356, 361, 398, 425, 430, 449, 469, 478, 489, 515, 517, 566, 610, 633, 669, 681, 724, 750, 792, 794, 824, 829, 857, 860, 876, 894, 898, 920, 925, 933, 943, 963, 974, 993, 998, 1013, 1017, 1025, 1052, 1060, 1062, 1086, 1102, 1105, 1114, 1143, 1150, 1153, 1161, 1167, 1172, 1183, 1186, 1195, 1198, 1210, 1230, 1244, 1248, 1253, 1262, 1273, 1296, 1303, 1308, 1314, 1320, 1338, 1339, 1344, 1345, 1354, 1362, 1366, 1372, 1380, 1381, 1389, 1393, 1399, 1399, 1409, 1412, 1413, 1426, 1455, 1479, 1482, 1483, 1488, 1490, 1491, 1498, 1500, 1502, 1504, 1513, 1530, 2975, 2976, 2984, 2997, 3005, 3010, 3013, 3025, 3037, 3041, 3043, 3052, 3058, 3059, 3063, 3075, 3078, 3083, 3090, 3090, 3093, 3099, 3105, 3115, 3122, 3150, 3505, 3551
Zero-point energy: 281.8 kcal/mol
Entropy at 298.15 K (vibrations below 60 cm^-1 counted as 60): 617.8 J/(mol K)
Rotational constants (GHz): 0.446, 0.140, 0.127

O=S(=O)(N[C@@H]1CCCOC1)[C@@]12C[C@H]3CNCC[C@H]3C[C@H]1CCO2, C16H28N2O4S

Frequencies (harmonic, cm-1): 19, 32, 55, 88, 95, 112, 143, 164, 184, 194, 212, 231, 254, 261, 272, 290, 300, 318, 344, 363, 376, 393, 400, 408, 424, 461, 466, 476, 484, 506, 521, 552, 568, 586, 622, 647, 663, 692, 702, 781, 816, 822, 837, 860, 869, 880, 883, 896, 902, 908, 927, 946, 956, 974, 986, 1003, 1009, 1030, 1034, 1049, 1056, 1061, 1066, 1082, 1098, 1099, 1114, 1138, 1143, 1151, 1164, 1172, 1178, 1186, 1194, 1199, 1209, 1221, 1227, 1232, 1240, 1272, 1277, 1283, 1294, 1305, 1317, 1321, 1329, 1330, 1342, 1345, 1357, 1360, 1366, 1375, 1376, 1382, 1386, 1389, 1391, 1397, 1406, 1418, 1429, 1445, 1448, 1481, 1483, 1488, 1490, 1495, 1498, 1499, 1506, 1510, 1513, 1517, 1524, 2946, 2971, 2985, 2992, 2999, 3020, 3030, 3031, 3032, 3041, 3041, 3048, 3063, 3074, 3077, 3082, 3089, 3093, 3100, 3113, 3115, 3121, 3122, 3126, 3127, 3138, 3530, 3590
Zero-point energy: 282.4 kcal/mol
Entropy at 298.15 K (vibrations below 60 cm^-1 counted as 60): 601.7 J/(mol K)
Rotational constants (GHz): 0.551, 0.156, 0.140

O=S(=O)(N[C@@H]1CCCOC1)c1ccc(Cl)s1, C9H12ClNO3S2

Frequencies (harmonic, cm-1): 14, 27, 34, 84, 98, 121, 143, 219, 247, 258, 264, 282, 296, 343, 374, 390, 394, 453, 457, 487, 498, 516, 557, 590, 615, 622, 686, 752, 821, 835, 874, 895, 905, 914, 951, 994, 1010, 1018, 1054, 1064, 1108, 1128, 1146, 1153, 1183, 1193, 1211, 1235, 1250, 1288, 1320, 1332, 1343, 1344, 1376, 1383, 1392, 1406, 1423, 1457, 1461, 1485, 1496, 1502, 1514, 1564, 2957, 2980, 3016, 3044, 3062, 3091, 3096, 3116, 3134, 3229, 3241, 3575
Zero-point energy: 133.5 kcal/mol
Entropy at 298.15 K (vibrations below 60 cm^-1 counted as 60): 525.0 J/(mol K)
Rotational constants (GHz): 0.676, 0.212, 0.184

O=S(=O)(N[C@@H]1CCCSC1)c1ccccn1, C10H14N2O2S2

Frequencies (harmonic, cm-1): 26, 31, 39, 84, 114, 150, 175, 204, 261, 268, 298, 307, 340, 361, 377, 407, 442, 455, 492, 520, 563, 602, 625, 653, 688, 750, 754, 780, 789, 815, 848, 877, 920, 930, 957, 975, 988, 1010, 1020, 1064, 1065, 1084, 1094, 1103, 1109, 1142, 1157, 1167, 1216, 1219, 1243, 1275, 1279, 1293, 1318, 1322, 1344, 1359, 1384, 1398, 1412, 1453, 1463, 1470, 1473, 1486, 1492, 1501, 1616, 1629, 3021, 3027, 3035, 3037, 3040, 3082, 3102, 3104, 3109, 3184, 3199, 3216, 3226, 3556
Zero-point energy: 150.8 kcal/mol
Entropy at 298.15 K (vibrations below 60 cm^-1 counted as 60): 509.4 J/(mol K)
Rotational constants (GHz): 0.657, 0.308, 0.248

O=S(=O)(N[C@@H]1CCCc2[nH]cnc21)c1cnccn1, C11H13N5O2S

Frequencies (harmonic, cm-1): 20, 38, 52, 77, 87, 138, 174, 186, 216, 219, 278, 292, 311, 322, 390, 406, 426, 465, 472, 489, 521, 529, 564, 573, 615, 641, 655, 686, 699, 765, 767, 788, 824, 859, 866, 901, 930, 943, 955, 971, 996, 1003, 1033, 1065, 1073, 1106, 1115, 1122, 1160, 1168, 1173, 1189, 1192, 1212, 1225, 1253, 1271, 1289, 1315, 1322, 1344, 1363, 1377, 1394, 1405, 1411, 1426, 1470, 1480, 1490, 1493, 1496, 1505, 1529, 1575, 1613, 1652, 3023, 3033, 3041, 3064, 3069, 3098, 3106, 3179, 3196, 3215, 3261, 3553, 3667
Zero-point energy: 157.1 kcal/mol
Entropy at 298.15 K (vibrations below 60 cm^-1 counted as 60): 529.2 J/(mol K)
Rotational constants (GHz): 0.542, 0.305, 0.229